# Conformers, calculated (isolated molecules, atoms numbered as in the SMILES, hydrogens last, from a machine-learned potential, ±0.1 kcal/mol)

## C=C/C=C(/C(=O)C(=O)O)[S@@](C)=O

{"conformer": "1", "shape": "C1-C2-C3-C4 178°; C3-C4-C5-O6 175°; C4-C5-C7-O8 1°; C5-C7-O9-H17 0°; C3-C4-S10-C11 -105°; hydrogen bond O9-H···O6 1.91 Å", "energy_above_the_lowest_kcal_per_mol": 0.00}
{"conformer": "2", "shape": "C1-C2-C3-C4 178°; C3-C4-C5-O6 177°; C4-C5-C7-O8 -52°; C5-C7-O9-H17 176°; C3-C4-S10-C11 -109°", "energy_above_the_lowest_kcal_per_mol": 2.69}
{"conformer": "3", "shape": "C1-C2-C3-C4 -175°; C3-C4-C5-O6 40°; C4-C5-C7-O8 20°; C5-C7-O9-H17 -2°; C3-C4-S10-C11 89°; hydrogen bond O9-H···O6 2.08 Å", "energy_above_the_lowest_kcal_per_mol": 3.35}

## C=C/C=C(\C(=O)C(=O)O)[S@@](C)=O

{"conformer": "1", "shape": "C1-C2-C3-C4 -179°; C3-C4-C5-O6 4°; C4-C5-C7-O8 -6°; C5-C7-O9-H17 1°; C3-C4-S10-C11 -106°; hydrogen bond O9-H···O6 1.95 Å", "energy_above_the_lowest_kcal_per_mol": 0.00}
{"conformer": "2", "shape": "C1-C2-C3-C4 -177°; C3-C4-C5-O6 155°; C4-C5-C7-O8 -5°; C5-C7-O9-H17 2°; C3-C4-S10-C11 -101°; hydrogen bond O9-H···O6 1.95 Å", "energy_above_the_lowest_kcal_per_mol": 1.33}
{"conformer": "3", "shape": "C1-C2-C3-C4 178°; C3-C4-C5-O6 46°; C4-C5-C7-O8 19°; C5-C7-O9-H17 -1°; C3-C4-S10-C11 88°; hydrogen bond O9-H···O6 2.08 Å", "energy_above_the_lowest_kcal_per_mol": 3.90}
{"conformer": "4", "shape": "C1-C2-C3-C4 179°; C3-C4-C5-O6 23°; C4-C5-C7-O8 51°; C5-C7-O9-H17 -178°; C3-C4-S10-C11 89°", "energy_above_the_lowest_kcal_per_mol": 4.21}

## CSC/C=C/c1ccncc1

{"conformer": "1", "shape": "C1-S2-C3-C4 -67°; S2-C3-C4-C5 113°; C4-C5-C6-C7 -177°", "energy_above_the_lowest_kcal_per_mol": 0.00}
{"conformer": "2", "shape": "C1-S2-C3-C4 -67°; S2-C3-C4-C5 111°; C4-C5-C6-C7 12°", "energy_above_the_lowest_kcal_per_mol": 0.00}
{"conformer": "3", "shape": "C1-S2-C3-C4 -167°; S2-C3-C4-C5 -113°; C4-C5-C6-C7 -14°", "energy_above_the_lowest_kcal_per_mol": 1.75}
{"conformer": "4", "shape": "C1-S2-C3-C4 -167°; S2-C3-C4-C5 -112°; C4-C5-C6-C7 13°", "energy_above_the_lowest_kcal_per_mol": 1.78}
{"conformer": "5", "shape": "C1-S2-C3-C4 70°; S2-C3-C4-C5 114°; C4-C5-C6-C7 13°", "energy_above_the_lowest_kcal_per_mol": 1.91}

## CSC/C=C\c1ccncc1

{"conformer": "1", "shape": "C1-S2-C3-C4 -68°; S2-C3-C4-C5 110°; C4-C5-C6-C7 49°", "energy_above_the_lowest_kcal_per_mol": 0.00}
{"conformer": "2", "shape": "C1-S2-C3-C4 174°; S2-C3-C4-C5 103°; C4-C5-C6-C7 -39°", "energy_above_the_lowest_kcal_per_mol": 0.27}
{"conformer": "3", "shape": "C1-S2-C3-C4 -61°; S2-C3-C4-C5 -100°; C4-C5-C6-C7 41°", "energy_above_the_lowest_kcal_per_mol": 0.86}

## C[C@@H]1CCNCO1

{"conformer": "1", "shape": "C1 on C2 equatorial", "energy_above_the_lowest_kcal_per_mol": 0.00}
{"conformer": "2", "shape": "differs in other angles", "energy_above_the_lowest_kcal_per_mol": 6.30}

## CC(=O)N[C@@](N)(C#N)CO

{"conformer": "1", "shape": "C1-C2-N4-C5 173°; C2-N4-C5-N6 -58°; N4-C5-N6-H15 173°; N4-C5-C9-O10 56°; C5-C9-O10-H19 51°; hydrogen bond N6-H···O3 2.22 Å", "energy_above_the_lowest_kcal_per_mol": 0.00}
{"conformer": "2", "shape": "C1-C2-N4-C5 -171°; C2-N4-C5-N6 -60°; N4-C5-N6-H15 59°; N4-C5-C9-O10 -50°; C5-C9-O10-H19 -74°; hydrogen bond N6-H···O3 2.25 Å", "energy_above_the_lowest_kcal_per_mol": 0.61}
{"conformer": "3", "shape": "C1-C2-N4-C5 -177°; C2-N4-C5-N6 -176°; N4-C5-N6-H15 82°; N4-C5-C9-O10 178°; C5-C9-O10-H19 78°", "energy_above_the_lowest_kcal_per_mol": 2.03}
{"conformer": "4", "shape": "C1-C2-N4-C5 173°; C2-N4-C5-N6 -57°; N4-C5-N6-H15 65°; N4-C5-C9-O10 64°; C5-C9-O10-H19 87°", "energy_above_the_lowest_kcal_per_mol": 2.80}
{"conformer": "5", "shape": "C1-C2-N4-C5 180°; C2-N4-C5-N6 175°; N4-C5-N6-H15 72°; N4-C5-C9-O10 -88°; C5-C9-O10-H19 52°; hydrogen bond O10-H···O3 1.84 Å", "energy_above_the_lowest_kcal_per_mol": 3.56}